Conformers (computed, isolated molecules, atoms numbered as in the SMILES, hydrogens last, machine-learned potential, ±0.004 eV)

C[C@H](CCN)[C@H]1CCNC[C@@H](C#N)C1

conformer: shape | relative energy (eV)
1: C1-C2-C3-C4 -177°; C2-C3-C4-N5 -53°; C3-C4-N5-H23 -60°; C1-C2-C6-C7 -64° | 0.000
2: C1-C2-C3-C4 176°; C2-C3-C4-N5 -174°; C3-C4-N5-H23 -179°; C1-C2-C6-C7 -65° | 0.029
3: C1-C2-C3-C4 179°; C2-C3-C4-N5 87°; C3-C4-N5-H23 -178°; C1-C2-C6-C7 -64° | 0.036
4: C1-C2-C3-C4 179°; C2-C3-C4-N5 -168°; C3-C4-N5-H23 -62°; C1-C2-C6-C7 -64° | 0.038
5: C1-C2-C3-C4 66°; C2-C3-C4-N5 176°; C3-C4-N5-H23 61°; C1-C2-C6-C7 -68° | 0.039

C[C@H](CCN)c1nonc1OC(=O)c1ccccc1

1: C1-C2-C3-C4 177°; C2-C3-C4-N5 -58°; C3-C4-N5-H28 174°; C1-C2-C6-N7 48°; N9-C10-O11-C12 83° | 0.000
2: C1-C2-C3-C4 80°; C2-C3-C4-N5 62°; C3-C4-N5-H28 179°; C1-C2-C6-N7 48°; N9-C10-O11-C12 117° | 0.028
3: C1-C2-C3-C4 -178°; C2-C3-C4-N5 -56°; C3-C4-N5-H28 -164°; C1-C2-C6-N7 -128°; N9-C10-O11-C12 -96° | 0.041
4: C1-C2-C3-C4 174°; C2-C3-C4-N5 -179°; C3-C4-N5-H28 -65°; C1-C2-C6-N7 67°; N9-C10-O11-C12 -120° | 0.080
5: C1-C2-C3-C4 167°; C2-C3-C4-N5 66°; C3-C4-N5-H28 -71°; C1-C2-C6-N7 -118°; N9-C10-O11-C12 -89° | 0.094